Proton affinities (computed, isolated molecules, 298.15 K, ±0.5 kcal/mol):

OCCN1CCNC1

ion formed	atom	proton affinity (kcal/mol)
OCCN1CC[NH2+]C1	N	232.8
OCC[NH+]1CCNC1	N	231.5

CCC1CNCN1

ion formed	atom	proton affinity (kcal/mol)
CCC1CNC[NH2+]1	N	227.0
CCC1C[NH2+]CN1	N	226.2

NCCOC(=O)NCS

ion formed	atom	proton affinity (kcal/mol)
[NH3+]CCOC(=O)NCS	N	228.3
NCCOC(=O)NC[SH2+]	S	185.6